Reaction thermochemistry (calculated, gas phase, 298.15 K, machine-learned potential, ±0.04 eV)

| reaction | type | reaction enthalpy (eV) |
| --- | --- | --- |
| COc1cccc(OCC(C)(C)C)c1 + chlorine (ClCl) = COc1cc(Cl)cc(OCC(C)(C)C)c1 + hydrogen chloride (Cl) | chlorination of the aromatic ring | -1.284 |
| COc1cccc(OCC(C)(C)C)c1 + nitric acid (O[N+](=O)[O-]) = COc1ccc([N+](=O)[O-])c(OCC(C)(C)C)c1 + water (O) | nitration of the aromatic ring with nitric acid | -1.164 |
| COc1cccc(OCC(C)(C)C)c1 + methane (C) = isobutane (CC(C)C) + CCOc1cccc(OC)c1 | exchange of groups with methane | 0.236 |
| COc1cccc(OCC(C)(C)C)c1 + chlorine (ClCl) = COc1cc(OCC(C)(C)C)ccc1Cl + hydrogen chloride (Cl) | chlorination of the aromatic ring | -1.188 |
| COc1cccc(OCC(C)(C)C)c1 + nitric acid (O[N+](=O)[O-]) = COc1cc(OCC(C)(C)C)cc([N+](=O)[O-])c1 + water (O) | nitration of the aromatic ring with nitric acid | -1.347 |
| COc1cccc(OCC(C)(C)C)c1 + chlorine (ClCl) = COc1cccc(OC(Cl)C(C)(C)C)c1 + hydrogen chloride (Cl) | chlorination of a saturated carbon | -1.388 |
| COc1cccc(OCC(C)(C)C)c1 + methane (C) = neopentane (CC(C)(C)C) + COc1cccc(OC)c1 | exchange of groups with methane | 0.253 |
| COc1cccc(OCC(C)(C)C)c1 + chlorine (ClCl) = COc1cccc(OCC(C)(C)CCl)c1 + hydrogen chloride (Cl) | chlorination of a saturated carbon | -1.251 |